**Electron affinities of radicals (computed, gas phase, 298.15 K, from a machine-learned potential, ±0.03 eV)**

radical: anion | electron affinity (eV)
CCc1ccc2cc(C([O])=O)oc2c1: CCc1ccc2cc(C(=O)[O-])oc2c1 | 3.838
CCc1ccc2cc(C([NH])=O)oc2c1: CCc1ccc2cc(C([NH-])=O)oc2c1 | 3.184
CCc1ccc2cc(C[O])oc2c1: CCc1ccc2cc(C[O-])oc2c1 | 2.348